Computed proton affinities (gas phase, 298.15 K, machine-learned potential, ±0.02 eV):

COC1CCCCCO1

ion formed: atom; proton affinity (eV)
COC1CCCCC[OH+]1: O; 8.765

COC1CCCCNN1

COC1CCCC[NH2+]N1: N; 9.831
COC1CCCCN[NH2+]1: N; 9.684

COC1CCCN1

COC1CCC[NH2+]1: N; 9.794

COC1CCCOCC1

COC1CCC[OH+]CC1: O; 9.206
C[OH+]C1CCCOCC1: O; 9.173

COC1CCCOCS1

COC1CCCOC[SH+]1: S; 8.864
C[OH+]C1CCCOCS1: O; 8.781

COC1CCCS1

COC1CCC[SH+]1: S; 8.826
C[OH+]C1CCCS1: O; 8.578

COC1CCCSCC1

COC1CCC[SH+]CC1: S; 9.185
C[OH+]C1CCCSCC1: O; 9.151

COC1CCCSCO1

COC1CCC[SH+]CO1: S; 8.857
COC1CCCSC[OH+]1: O; 8.696
C[OH+]C1CCCSCO1: O; 8.624